Conformers (computed, isolated molecules, atoms numbered as in the SMILES, hydrogens last, ±0.1 kcal/mol)

C=CO[C@H](O)/C=C\c1ccccc1:

{"conformer": "1", "shape": "C1-C2-O3-C4 9°; C2-O3-C4-O5 -72°; O3-C4-O5-H18 -71°; O3-C4-C6-C7 -147°; C6-C7-C8-C9 -34°", "energy_above_the_lowest_kcal_per_mol": 0.00}
{"conformer": "2", "shape": "C1-C2-O3-C4 -176°; C2-O3-C4-O5 -65°; O3-C4-O5-H18 -71°; O3-C4-C6-C7 -148°; C6-C7-C8-C9 -35°", "energy_above_the_lowest_kcal_per_mol": 0.45}
{"conformer": "3", "shape": "C1-C2-O3-C4 175°; C2-O3-C4-O5 -67°; O3-C4-O5-H18 -61°; O3-C4-C6-C7 -99°; C6-C7-C8-C9 39°", "energy_above_the_lowest_kcal_per_mol": 0.95}
{"conformer": "4", "shape": "C1-C2-O3-C4 -3°; C2-O3-C4-O5 -159°; O3-C4-O5-H18 -72°; O3-C4-C6-C7 -142°; C6-C7-C8-C9 -38°", "energy_above_the_lowest_kcal_per_mol": 1.04}
{"conformer": "5", "shape": "C1-C2-O3-C4 -3°; C2-O3-C4-O5 -74°; O3-C4-O5-H18 61°; O3-C4-C6-C7 -119°; C6-C7-C8-C9 -90°", "energy_above_the_lowest_kcal_per_mol": 2.97}

Cc1nnc(SCC(=O)N[C@H]2[C@H]3CCC[C@H]3CS[C@@H]3CCC[C@H]23)o1:

{"conformer": "1", "shape": "N4-C5-S6-C7 -1°; C5-S6-C7-C8 -84°; S6-C7-C8-O9 -90°; C7-C8-N10-C11 -168°; C8-N10-C11-C12 73°; hydrogen bond N10-H···N4 2.08 Å", "energy_above_the_lowest_kcal_per_mol": 0.00}
{"conformer": "2", "shape": "N4-C5-S6-C7 -2°; C5-S6-C7-C8 -83°; S6-C7-C8-O9 -91°; C7-C8-N10-C11 -167°; C8-N10-C11-C12 72°; hydrogen bond N10-H···N4 2.06 Å", "energy_above_the_lowest_kcal_per_mol": 1.26}
{"conformer": "3", "shape": "N4-C5-S6-C7 -151°; C5-S6-C7-C8 55°; S6-C7-C8-O9 -154°; C7-C8-N10-C11 -175°; C8-N10-C11-C12 81°", "energy_above_the_lowest_kcal_per_mol": 2.13}
{"conformer": "4", "shape": "N4-C5-S6-C7 -15°; C5-S6-C7-C8 -125°; S6-C7-C8-O9 -103°; C7-C8-N10-C11 -1°; C8-N10-C11-C12 92°", "energy_above_the_lowest_kcal_per_mol": 4.25}
{"conformer": "5", "shape": "N4-C5-S6-C7 -2°; C5-S6-C7-C8 154°; S6-C7-C8-O9 148°; C7-C8-N10-C11 -176°; C8-N10-C11-C12 78°", "energy_above_the_lowest_kcal_per_mol": 5.39}

Cc1nnc(SCC(=O)N[C@H]2[C@H]3CCC[C@@H]3CS[C@H]3CCC[C@@H]23)o1:

{"conformer": "1", "shape": "N4-C5-S6-C7 -5°; C5-S6-C7-C8 -78°; S6-C7-C8-O9 -170°; C7-C8-N10-C11 172°; C8-N10-C11-C12 129°", "energy_above_the_lowest_kcal_per_mol": 0.00}
{"conformer": "2", "shape": "N4-C5-S6-C7 152°; C5-S6-C7-C8 -61°; S6-C7-C8-O9 158°; C7-C8-N10-C11 179°; C8-N10-C11-C12 113°", "energy_above_the_lowest_kcal_per_mol": 2.04}
{"conformer": "3", "shape": "N4-C5-S6-C7 146°; C5-S6-C7-C8 -81°; S6-C7-C8-O9 -89°; C7-C8-N10-C11 -174°; C8-N10-C11-C12 110°", "energy_above_the_lowest_kcal_per_mol": 3.26}

CC(C)[C@H]1C[C@H]1C(=O)O:

{"conformer": "1", "shape": "C1-C2-C4-C5 86°; C5-C6-C7-O8 19°; C6-C7-O9-H21 180°", "energy_above_the_lowest_kcal_per_mol": 0.00}
{"conformer": "2", "shape": "C1-C2-C4-C5 -150°; C5-C6-C7-O8 -162°; C6-C7-O9-H21 179°", "energy_above_the_lowest_kcal_per_mol": 1.65}
{"conformer": "3", "shape": "C1-C2-C4-C5 -3°; C5-C6-C7-O8 16°; C6-C7-O9-H21 179°", "energy_above_the_lowest_kcal_per_mol": 4.15}
{"conformer": "4", "shape": "C1-C2-C4-C5 -28°; C5-C6-C7-O8 166°; C6-C7-O9-H21 -179°", "energy_above_the_lowest_kcal_per_mol": 6.25}

CC(C)[C@H]1C[C@@H]1C(=O)O:

{"conformer": "1", "shape": "C1-C2-C4-C5 -153°; C5-C6-C7-O8 -32°; C6-C7-O9-H21 180°", "energy_above_the_lowest_kcal_per_mol": 0.00}
{"conformer": "2", "shape": "C1-C2-C4-C5 85°; C5-C6-C7-O8 148°; C6-C7-O9-H21 -180°", "energy_above_the_lowest_kcal_per_mol": 0.94}
{"conformer": "3", "shape": "C1-C2-C4-C5 -150°; C5-C6-C7-O8 -31°; C6-C7-O9-H21 180°", "energy_above_the_lowest_kcal_per_mol": 1.32}
{"conformer": "4", "shape": "C1-C2-C4-C5 -35°; C5-C6-C7-O8 -31°; C6-C7-O9-H21 180°", "energy_above_the_lowest_kcal_per_mol": 1.52}

O=C(/C=C/[C@H](O)C1CCC1)[C@H]1CO1:

{"conformer": "1", "shape": "O1-C2-C3-C4 -3°; C3-C4-C5-O6 4°; C4-C5-O6-H17 -174°; C4-C5-C7-C8 -67°; O1-C2-C11-C12 134°", "energy_above_the_lowest_kcal_per_mol": 0.00}
{"conformer": "2", "shape": "O1-C2-C3-C4 -5°; C3-C4-C5-O6 9°; C4-C5-O6-H17 63°; C4-C5-C7-C8 175°; O1-C2-C11-C12 131°", "energy_above_the_lowest_kcal_per_mol": 0.25}
{"conformer": "3", "shape": "O1-C2-C3-C4 0°; C3-C4-C5-O6 5°; C4-C5-O6-H17 176°; C4-C5-C7-C8 174°; O1-C2-C11-C12 -39°", "energy_above_the_lowest_kcal_per_mol": 2.44}
{"conformer": "4", "shape": "O1-C2-C3-C4 -176°; C3-C4-C5-O6 8°; C4-C5-O6-H17 64°; C4-C5-C7-C8 -169°; O1-C2-C11-C12 45°", "energy_above_the_lowest_kcal_per_mol": 2.97}
{"conformer": "5", "shape": "O1-C2-C3-C4 -177°; C3-C4-C5-O6 -127°; C4-C5-O6-H17 56°; C4-C5-C7-C8 -74°; O1-C2-C11-C12 41°", "energy_above_the_lowest_kcal_per_mol": 3.58}